Enthalpies of isomers of C7H12O5S (computed, isolated molecules, 298.15 K, machine-learned potential, ±1 kJ/mol):

isomer,relative enthalpy (kJ/mol)
COC/C=C\C(=O)OCS(C)(=O)=O,5
COC/C=C/C(=O)OCS(C)(=O)=O,0